Calculated tautomeric equilibria (isolated molecules, 298.15 K, machine-learned potential, ±4 kJ/mol)

{"tautomer_a": "CC(C)(C)N(N)c1nnnn1COC(=O)Oc1nc[nH]c1CO", "tautomer_b": "CC(C)(C)N(N)c1nnnn1COC(=O)Oc1[nH]cnc1CO", "delta_h_a_to_b_kj_per_mol": 6, "delta_g_a_to_b_kj_per_mol": 9}